Computed reaction energies (isolated molecules, 298.15 K, ±0.5 to 1.2 kcal/mol):

reaction	type	reaction enthalpy (kcal/mol)	Gibbs energy of reaction (kcal/mol)
CN(C)CC=CCF + ClCl (chlorine) ⇌ CN(C)C(Cl)C=CCF + Cl (hydrogen chloride)	chlorination of a saturated carbon	-34.8	-34.0
CN(C)CC=CCF + ClCl (chlorine) ⇌ CN(CCl)CC=CCF + Cl (hydrogen chloride)	chlorination of a saturated carbon	-33.4	-32.6
CN(C)CC=CCF + [H][H] (hydrogen) ⇌ CN(C)CCCCF	hydrogenation of the C=C bond	-29.4	-20.1
CN(C)CC=CCF + O (water) ⇌ CN(C)CC(O)CCF	addition of water to the C=C bond	-14.1	-2.4
CN(C)CC=CCF + O (water) ⇌ CN(C)CCC(O)CF	addition of water to the C=C bond	-13.5	-1.1
CN(C)CC=CCF + C (methane) ⇌ C=CCN(C)C + CCF	exchange of groups with methane	3.3	1.6
CN(C)CC=CCF + BrBr (bromine) ⇌ CN(C)CC(Br)C(Br)CF	addition of bromine to the C=C bond	-27.8	-15.8
CN(C)CC=CCF + Cl (hydrogen chloride) ⇌ CN(C)CC(Cl)CCF	addition of hydrogen chloride to the C=C bond	-15.3	-4.5
C=Cc1cc(C)nc(C(=O)OC)c1 + O[N+](=O)[O-] (nitric acid) ⇌ C=Cc1cc(C)nc(C(=O)OC)c1[N+](=O)[O-] + O (water)	nitration of the aromatic ring with nitric acid	-20.8	-19.1
C=Cc1cc(C)nc(C(=O)OC)c1 + ClCl (chlorine) ⇌ C=Cc1cc(C)nc(C(=O)OCCl)c1 + Cl (hydrogen chloride)	chlorination of a saturated carbon	-28.1	-27.4
C=Cc1cc(C)nc(C(=O)OC)c1 + ClCl (chlorine) ⇌ C=Cc1cc(C)nc(C(=O)OC)c1Cl + Cl (hydrogen chloride)	chlorination of the aromatic ring	-23.5	-22.9
C=Cc1cc(C)nc(C(=O)OC)c1 + ClCl (chlorine) ⇌ C=Cc1cc(CCl)nc(C(=O)OC)c1 + Cl (hydrogen chloride)	chlorination of a saturated carbon	-26.4	-25.4
Fc1c[nH]c2cc(Cc3ccccc3)ccc12 + O[N+](=O)[O-] (nitric acid) ⇌ O=[N+]([O-])c1[nH]c2cc(Cc3ccccc3)ccc2c1F + O (water)	nitration of the aromatic ring with nitric acid	-27.6	-26.1
Fc1c[nH]c2cc(Cc3ccccc3)ccc12 + ClCl (chlorine) ⇌ Fc1c[nH]c2cc(Cc3ccc(Cl)cc3)ccc12 + Cl (hydrogen chloride)	chlorination of the aromatic ring	-29.5	-28.7
Fc1c[nH]c2cc(Cc3ccccc3)ccc12 + O[N+](=O)[O-] (nitric acid) ⇌ O=[N+]([O-])c1cccc(Cc2ccc3c(F)c[nH]c3c2)c1 + O (water)	nitration of the aromatic ring with nitric acid	-31.0	-29.2
Fc1c[nH]c2cc(Cc3ccccc3)ccc12 + ClCl (chlorine) ⇌ Fc1c[nH]c2cc(Cc3ccccc3Cl)ccc12 + Cl (hydrogen chloride)	chlorination of the aromatic ring	-30.2	-29.3
Fc1c[nH]c2cc(Cc3ccccc3)ccc12 + C (methane) ⇌ Cc1ccc2c(F)c[nH]c2c1 + Cc1ccccc1 (toluene)	exchange of groups with methane	2.7	-1.2
Fc1c[nH]c2cc(Cc3ccccc3)ccc12 + ClCl (chlorine) ⇌ Fc1c[nH]c2cc(C(Cl)c3ccccc3)ccc12 + Cl (hydrogen chloride)	chlorination of a saturated carbon	-28.5	-27.8
O=CN1CCN(O)CC1 + ClCl (chlorine) ⇌ O=CN1CCN(O)CC1Cl + Cl (hydrogen chloride)	chlorination of a saturated carbon	-30.3	-29.8
O=CN1CCN(O)CC1 + OO (hydrogen peroxide) ⇌ O=C(O)N1CCN(O)CC1 + O (water)	oxidation of the C(=O)-H group with hydrogen peroxide	-82.2	-80.9
O=CN1CCN(O)CC1 + ClCl (chlorine) ⇌ O=CN1CCN(O)C(Cl)C1 + Cl (hydrogen chloride)	chlorination of a saturated carbon	-31.0	-30.3
CC(=O)OCNC(=O)NCC=O + C (methane) ⇌ CC=O (acetaldehyde) + CNC(=O)NCOC(C)=O	exchange of groups with methane	4.5	0.4
CC(=O)OCNC(=O)NCC=O + CO (methanol) ⇌ COC(O)CNC(=O)NCOC(C)=O	addition of methanol to the carbonyl group	-13.5	-1.3
CC(=O)OCNC(=O)NCC=O + ClCl (chlorine) ⇌ O=CCNC(=O)NCOC(=O)CCl + Cl (hydrogen chloride)	chlorination of a saturated carbon	-22.9	-23.0
CC(=O)OCNC(=O)NCC=O + O (water) ⇌ CC(=O)OCNC(=O)O + NCC=O	hydrolysis of the C(=O)-N bond	4.5	1.4
CC(=O)OCNC(=O)NCC=O + NO (hydroxylamine) ⇌ CC(=O)OCNC(=O)NCC=NO + O (water)	oxime formation	-11.6	-11.2
CC(=O)OCNC(=O)NCC=O + OO (hydrogen peroxide) ⇌ CC(=O)OCNC(=O)NCC(=O)O + O (water)	oxidation of the C(=O)-H group with hydrogen peroxide	-87.7	-86.2
CC(=O)OCNC(=O)NCC=O + C#N (hydrogen cyanide) ⇌ CC(=O)OCNC(=O)NCC(O)C#N	addition of hydrogen cyanide to the carbonyl group	-13.6	-3.5
CC(=O)OCNC(=O)NCC=O + O (water) ⇌ CC(=O)O (acetic acid) + O=CCNC(=O)NCO	hydrolysis of the C(=O)-O bond	2.4	-0.2
CP(C)C(Oc1occ(Cl)c1S(=O)(=O)NC(C)(C)C)C(N)=O + ClCl (chlorine) ⇌ CP(C)C(Oc1occ(Cl)c1S(=O)(=O)NC(C)(C)CCl)C(N)=O + Cl (hydrogen chloride)	chlorination of a saturated carbon	-28.0	-27.1
CP(C)C(Oc1occ(Cl)c1S(=O)(=O)NC(C)(C)C)C(N)=O + C (methane) ⇌ CC (ethane) + CC(C)NS(=O)(=O)c1c(Cl)coc1OC(C(N)=O)P(C)C	exchange of groups with methane	5.0	3.0
CP(C)C(Oc1occ(Cl)c1S(=O)(=O)NC(C)(C)C)C(N)=O + ClCl (chlorine) ⇌ CP(C)C(Oc1oc(Cl)c(Cl)c1S(=O)(=O)NC(C)(C)C)C(N)=O + Cl (hydrogen chloride)	chlorination of the aromatic ring	-25.5	-25.1
CP(C)C(Oc1occ(Cl)c1S(=O)(=O)NC(C)(C)C)C(N)=O + ClCl (chlorine) ⇌ CP(CCl)C(Oc1occ(Cl)c1S(=O)(=O)NC(C)(C)C)C(N)=O + Cl (hydrogen chloride)	chlorination of a saturated carbon	-25.2	-25.0
CP(C)C(Oc1occ(Cl)c1S(=O)(=O)NC(C)(C)C)C(N)=O + O (water) ⇌ CP(C)C(Oc1occ(Cl)c1S(=O)(=O)NC(C)(C)C)C(=O)O + N (ammonia)	hydrolysis of the C(=O)-N bond	7.1	6.4
CP(C)C(Oc1occ(Cl)c1S(=O)(=O)NC(C)(C)C)C(N)=O + O[N+](=O)[O-] (nitric acid) ⇌ CP(C)C(Oc1oc([N+](=O)[O-])c(Cl)c1S(=O)(=O)NC(C)(C)C)C(N)=O + O (water)	nitration of the aromatic ring with nitric acid	-20.0	-18.7
CP(C)C(Oc1occ(Cl)c1S(=O)(=O)NC(C)(C)C)C(N)=O + C (methane) ⇌ CC(Oc1occ(Cl)c1S(=O)(=O)NC(C)(C)C)P(C)C + NC=O (formamide)	exchange of groups with methane	11.0	7.5